# Enthalpies of isomers, computed (isolated molecules, 298.15 K)

## C8H8ClNS (±0.02 eV)

isomer: ΔH relative to the lowest isomer listed (eV)
ClC/C=C/C=N/c1cccs1: 0.891
S[C@H]1N[C@@H]1c1ccc(Cl)cc1: 0.728
N#C[C@H](CCl)Cc1cccs1: 0.083
N#CCC[C@H](Cl)c1cccs1: 0.000

## C7H9NO (±0.018 eV)

Nc1cocc1C1CC1: 1.704
C=Cc1cocc1CN: 1.429
c1ncc(C2CCC2)o1: 1.258
Nc1ccccc1CO: 0.000

## C12H11ClO4 (±0.012 eV)

CC(=O)OC(=O)/C=C\[C@H](O)c1ccc(Cl)cc1: 0.042
CC(=O)OC(=O)/C=C/[C@H](O)c1ccc(Cl)cc1: 0.000

## C11H10N2O4 (±0.012 eV)

O=C(Cc1ccc([N+](=O)[O-])cc1)/N=C\[C@H]1CO1: 0.012
O=C(Cc1ccc([N+](=O)[O-])cc1)/N=C/[C@H]1CO1: 0.000

## C9H5FN2O2 (±0.03 eV)

N#Cc1ccc([N+](=O)[O-])c2c1[C@H](F)C2: 1.472
O=[N+]([O-])c1ccc2ccc(F)cc2n1: 0.000

## C6H13NOSi (±0.008 eV)

C[Si](C)(C)/C=C\C=N/O: 0.140
C[Si](C)(C)/C=C\C=N\O: 0.088
C[Si](C)(C)/C=C/C=N\O: 0.042
C[Si](C)(C)/C=C/C=N/O: 0.000